Computed positions (Å), displacements from the relaxed shape (Å), forces (eV/Å, ±0.009) and work on the way back, half of force times distance (eV), distorted molecules. Atoms in the order of the SMILES, hydrogens last

# CSC[C@H](N)C1CC1

C1: at (2.865, 0.465, 0.879); moved by (-0.046, 0.004, 0.054); force (6.156, -4.028, -3.074); work (0.233)
S2: at (2.546, -1.233, 0.293); moved by (0.021, -0.069, 0.142); force (-2.333, 1.616, -1.645); work (0.197)
C3: at (1.076, -0.631, -0.804); moved by (0.077, 0.139, -0.073); force (-5.198, -15.093, 10.489); work (1.632)
C4: at (-0.360, -0.699, 0.092); moved by (-0.160, -0.201, -0.075); force (7.207, 14.794, -2.379); work (1.974)
N5: at (-0.624, -1.587, 0.900); moved by (-0.129, 0.113, -0.037); force (1.533, -9.937, 5.393); work (0.760)
C6: at (-1.380, -0.157, -0.700); moved by (0.020, -0.025, -0.039); force (-0.796, -0.110, 3.988); work (0.084)
C7: at (-1.492, 1.109, -1.107); moved by (0.084, -0.178, 0.003); force (-2.705, 9.680, -5.853); work (0.984)
C8: at (-2.501, 0.762, -0.067); moved by (-0.027, 0.045, -0.022); force (-3.038, -4.548, -4.780); work (0.009)
H9: at (2.755, 1.177, 0.124); moved by (-0.231, -0.020, 0.098); force (0.824, 0.689, -2.130); work (0.206)
H10: at (2.168, 0.817, 1.435); moved by (-0.005, 0.035, -0.120); force (-3.782, 1.434, 5.307); work (0.284)
H11: at (3.977, 0.217, 1.120); moved by (0.100, -0.161, -0.199); force (-2.020, 1.807, 0.620); work (0.308)
H12: at (1.308, -0.072, -1.442); moved by (0.126, -0.155, -0.057); force (3.028, 9.612, -8.652); work (0.308)
H13: at (0.790, -1.594, -1.392); moved by (0.004, 0.049, -0.043); force (1.033, 1.027, 0.412); work (-0.018)
H14: at (-0.094, 0.420, 0.781); moved by (-0.128, 0.050, -0.021); force (-0.099, -1.564, -1.001); work (0.022)
H15: at (-1.230, -1.492, 1.640); moved by (0.035, 0.038, 0.070); force (-2.655, 1.005, 0.922); work (-0.005)
H16: at (0.205, -1.758, 1.473); moved by (-0.107, 0.206, -0.015); force (0.423, -0.736, -0.612); work (0.094)
H17: at (-1.581, -0.969, -1.162); moved by (0.146, -0.058, 0.177); force (-3.188, -4.690, -4.532); work (0.498)
H18: at (-2.109, 1.499, -2.176); moved by (-0.111, 0.034, -0.090); force (2.135, -1.806, 2.647); work (0.268)
H19: at (-0.835, 2.050, -0.910); moved by (-0.005, 0.046, -0.110); force (-0.654, -2.334, 0.134); work (0.059)
H20: at (-3.647, 0.353, -0.266); moved by (-0.146, -0.159, 0.037); force (3.219, 1.556, 0.024); work (0.358)
H21: at (-2.382, 1.181, 0.804); moved by (-0.064, 0.124, -0.165); force (0.907, 1.626, 4.726); work (0.318)

Sum of the work: 8.574 eV. Energy above the relaxed shape: 8.459 eV

# C#CCC(=O)C(=O)CCC=C

C1: at (2.292, 2.859, 3.867); moved by (-0.001, 0.020, 0.003); force (0.815, 0.320, 1.954); work (-0.006)
C2: at (1.840, 2.615, 2.809); moved by (0.001, -0.010, 0.039); force (-1.746, -0.609, -3.812); work (0.072)
C3: at (1.250, 2.383, 1.451); moved by (-0.039, 0.014, 0.002); force (2.738, -1.401, 1.041); work (0.062)
C4: at (0.898, 0.918, 1.206); moved by (0.009, -0.006, -0.028); force (-0.092, -0.825, 2.063); work (0.027)
O5: at (1.029, 0.017, 2.048); moved by (0.016, -0.027, 0.000); force (-0.176, 1.742, -1.861); work (0.025)
C6: at (0.278, 0.635, -0.161); moved by (-0.007, 0.016, -0.013); force (0.288, -1.236, 0.601); work (0.015)
O7: at (0.219, 1.504, -0.986); moved by (0.004, -0.002, -0.018); force (-0.110, 0.574, -0.416); work (-0.003)
C8: at (-0.177, -0.792, -0.361); moved by (0.006, -0.003, 0.015); force (-0.716, 0.739, -0.650); work (0.008)
C9: at (-0.770, -0.976, -1.754); moved by (0.001, 0.021, 0.011); force (-0.905, -1.698, 0.167); work (0.017)
C10: at (-1.243, -2.438, -1.983); moved by (-0.037, -0.023, -0.018); force (1.605, 1.431, 0.734); work (0.053)
C11: at (-2.496, -2.803, -2.190); moved by (-0.033, -0.016, 0.009); force (-0.077, 1.360, -0.291); work (0.011)
H12: at (2.683, 3.012, 4.821); moved by (-0.011, -0.014, -0.007); force (0.317, 0.176, 0.702); work (0.005)
H13: at (1.993, 2.639, 0.674); moved by (-0.006, 0.000, 0.010); force (-0.214, -0.006, 0.295); work (-0.002)
H14: at (0.440, 3.002, 1.263); moved by (0.028, 0.012, 0.004); force (-1.673, 1.058, -0.266); work (0.018)
H15: at (0.659, -1.437, -0.181); moved by (-0.003, 0.019, 0.007); force (0.588, -0.411, 0.086); work (0.004)
H16: at (-0.899, -1.039, 0.415); moved by (0.008, -0.007, 0.010); force (-0.077, 0.021, 0.088); work (0.000)
H17: at (-0.052, -0.715, -2.503); moved by (-0.031, 0.010, 0.006); force (0.577, 0.152, -0.431); work (0.009)
H18: at (-1.616, -0.319, -1.905); moved by (-0.001, 0.005, 0.008); force (-0.208, 0.237, 0.090); work (-0.001)
H19: at (-0.435, -3.171, -1.883); moved by (-0.001, 0.003, 0.013); force (-0.401, 0.032, -0.109); work (0.000)
H20: at (-2.691, -3.828, -2.328); moved by (0.040, -0.003, -0.002); force (-0.693, -0.890, -0.134); work (0.012)
H21: at (-3.254, -2.013, -2.314); moved by (0.004, 0.042, -0.044); force (0.163, -0.765, 0.147); work (0.019)

Sum of the work: 0.347 eV. Energy above the relaxed shape: 0.349 eV

# [SiH3][C@H]1CC=CCC1

Si1: at (1.624, -1.796, -0.194); moved by (-0.098, 0.025, 0.052); force (1.721, -2.309, -2.342); work (0.174)
C2: at (0.219, -0.788, 0.170); moved by (-0.064, -0.090, 0.003); force (-2.040, 3.788, 1.135); work (0.103)
C3: at (0.657, 0.548, 0.923); moved by (-0.069, 0.057, -0.104); force (4.670, -1.884, 3.830); work (0.414)
C4: at (-0.288, 1.646, 1.193); moved by (0.067, 0.120, 0.030); force (-2.227, -3.856, -2.673); work (0.346)
C5: at (-1.412, 1.323, 0.533); moved by (0.030, -0.236, 0.143); force (-3.374, 8.668, 1.950); work (0.934)
C6: at (-1.743, 0.644, -0.652); moved by (-0.055, 0.055, 0.078); force (3.216, -2.096, -2.076); work (0.227)
C7: at (-0.397, -0.099, -1.115); moved by (0.029, 0.087, -0.022); force (-3.906, -5.551, -0.282); work (0.295)
H8: at (1.201, -2.984, -1.145); moved by (-0.062, 0.005, -0.118); force (0.163, 0.860, 1.144); work (0.070)
H9: at (2.399, -2.264, 0.942); moved by (0.017, 0.036, -0.045); force (-0.074, -0.248, 0.553); work (0.018)
H10: at (2.641, -1.166, -1.064); moved by (-0.074, -0.090, -0.013); force (-0.099, 0.432, 0.065); work (0.016)
H11: at (-0.535, -1.456, 0.835); moved by (-0.095, -0.171, 0.090); force (1.199, 1.899, -1.716); work (0.297)
H12: at (1.620, 0.992, 0.443); moved by (0.002, 0.032, -0.152); force (-1.308, -1.020, 0.664); work (0.068)
H13: at (0.991, 0.149, 2.025); moved by (-0.033, 0.003, 0.005); force (-0.208, 1.025, -2.290); work (0.001)
H14: at (-0.339, 2.245, 2.033); moved by (-0.110, -0.033, 0.100); force (0.549, 1.272, 1.250); work (-0.011)
H15: at (-2.339, 2.513, 0.655); moved by (-0.147, 0.192, 0.090); force (1.974, -3.434, 0.086); work (0.471)
H16: at (-2.129, 1.182, -1.476); moved by (-0.068, 0.053, 0.127); force (0.003, 1.432, -0.567); work (-0.002)
H17: at (-2.527, 0.000, -0.481); moved by (-0.045, 0.107, -0.039); force (-1.538, -2.122, 0.569); work (0.090)
H18: at (0.178, 0.552, -1.759); moved by (-0.079, 0.080, -0.122); force (0.647, -0.234, 0.324); work (0.055)
H19: at (-0.724, -1.189, -1.681); moved by (-0.048, -0.178, 0.083); force (0.629, 3.374, 0.377); work (0.300)

Sum of the work: 3.865 eV. Energy above the relaxed shape: 4.591 eV